Computed proton affinities (gas phase, 298.15 K, from a machine-learned potential, ±1.9 kJ/mol)

3-methylpyridine (Cc1cccnc1)

ion formed: atom; proton affinity (kJ/mol)
Cc1ccc[nH+]c1: N; 943

Cc1cccnc1C=O

Cc1ccc[nH+]c1C=O: N; 925
Cc1cccnc1C=[OH+]: O; 854

Cc1cccnc1CF

Cc1ccc[nH+]c1CF: N; 947

Cc1cccnc1F

Cc1ccc[nH+]c1F: N; 899

Cc1cccnc1S

Cc1ccc[nH+]c1S: N; 929
Cc1cccnc1[SH2+]: S; 787

Cc1ncccc1Br

Cc1[nH+]cccc1Br: N; 928